Calculated conformers (gas phase, atoms numbered as in the SMILES, hydrogens last, machine-learned potential, ±0.004 eV)

C=C[C@@H]1CN(C(C)C)[C@@H]2OCCC[C@]12O:

conformer: shape | relative energy (eV)
1: C1-C2-C3-C4 -129°; C4-N5-C6-C7 64°; C13-C14-O15-H36 172° | 0.000
2: C1-C2-C3-C4 -126°; C4-N5-C6-C7 59°; C13-C14-O15-H36 -68° | 0.025
3: C1-C2-C3-C4 -126°; C4-N5-C6-C7 -176°; C13-C14-O15-H36 60° | 0.073
4: C1-C2-C3-C4 -1°; C4-N5-C6-C7 61°; C13-C14-O15-H36 -63° | 0.081
5: C1-C2-C3-C4 -2°; C4-N5-C6-C7 175°; C13-C14-O15-H36 -59° | 0.131

C=C[C@@H]1CN(C(C)C)[C@H]2OCCC[C@@]12O:

1: C1-C2-C3-C4 -19°; C4-N5-C6-C7 175°; C13-C14-O15-H36 -170°; N5 on C9 equatorial; O15 on C14 equatorial; C3 on C14 axial | 0.000
2: C1-C2-C3-C4 -121°; C4-N5-C6-C7 -67°; C13-C14-O15-H36 -163°; N5 on C9 equatorial; O15 on C14 equatorial; C3 on C14 axial; hydrogen bond O15-H···N5 2.28 Å | 0.002
3: C1-C2-C3-C4 123°; C4-N5-C6-C7 176°; C13-C14-O15-H36 -167°; N5 on C9 equatorial; O15 on C14 equatorial; C3 on C14 axial | 0.056
4: C1-C2-C3-C4 -18°; C4-N5-C6-C7 -69°; C13-C14-O15-H36 -170°; N5 on C9 equatorial; O15 on C14 equatorial; C3 on C14 axial | 0.069

C=C[C@@H]1CN[C@@H](/C=N/O)C1:

1: C1-C2-C3-C4 -119°; N5-C6-C7-N8 -124°; C7-N8-O9-H20 -180° | 0.000
2: C1-C2-C3-C4 -123°; N5-C6-C7-N8 4°; C7-N8-O9-H20 179°; hydrogen bond N5-H···N8 2.22 Å | 0.011
3: C1-C2-C3-C4 121°; N5-C6-C7-N8 6°; C7-N8-O9-H20 180°; hydrogen bond N5-H···N8 2.21 Å | 0.050
4: C1-C2-C3-C4 126°; N5-C6-C7-N8 -123°; C7-N8-O9-H20 -180° | 0.050

C=C[C@@H]1CN[C@H](/C=N/O)C1:

1: C1-C2-C3-C4 -123°; N5-C6-C7-N8 125°; C7-N8-O9-H20 180° | 0.000
2: C1-C2-C3-C4 -122°; N5-C6-C7-N8 1°; C7-N8-O9-H20 180° | 0.016
3: C1-C2-C3-C4 -116°; N5-C6-C7-N8 -121°; C7-N8-O9-H20 179° | 0.026
4: C1-C2-C3-C4 -122°; N5-C6-C7-N8 120°; C7-N8-O9-H20 -180° | 0.026
5: C1-C2-C3-C4 121°; N5-C6-C7-N8 124°; C7-N8-O9-H20 179° | 0.032